**Proton affinities of NCC1CCC1CN (calculated, isolated molecules, 298.15 K, machine-learned potential, ±0.5 kcal/mol)**

ion formed	atom	proton affinity (kcal/mol)
NCC1CCC1C[NH3+]	N	238.4